# Conformers, computed (gas phase, atoms numbered as in the SMILES, hydrogens last, ±0.4 kJ/mol)

## CS[C@@]1(Cl)[C@@H](C(F)(F)F)c2ncoc2[C@@H]1Cl

conformer,shape,ΔE (kJ/mol)
1,C1-S2-C3-Cl4 -51°; C3-C5-C6-F7 169°,0.00
2,C1-S2-C3-Cl4 50°; C3-C5-C6-F7 72°,2.82
3,C1-S2-C3-Cl4 62°; C3-C5-C6-F7 -71°,2.96
4,C1-S2-C3-Cl4 -48°; C3-C5-C6-F7 -171°,6.38
5,C1-S2-C3-Cl4 172°; C3-C5-C6-F7 -168°,7.46

## CS[C@@]1(Cl)[C@@H](Cl)c2ocnc2[C@H]1C(F)(F)F

conformer,shape,ΔE (kJ/mol)
1,C1-S2-C3-Cl4 -61°; C11-C12-C13-F14 61°,0.00
2,C1-S2-C3-Cl4 -173°; C11-C12-C13-F14 46°,18.85
3,C1-S2-C3-Cl4 176°; C11-C12-C13-F14 -174°,20.11
4,C1-S2-C3-Cl4 -38°; C11-C12-C13-F14 47°,20.37
5,C1-S2-C3-Cl4 50°; C11-C12-C13-F14 -68°,23.25

## CS[C@@]1(Cl)[C@H](Cl)c2ocnc2[C@@H]1C(F)(F)F

conformer,shape,ΔE (kJ/mol)
1,C1-S2-C3-Cl4 -51°; C11-C12-C13-F14 56°,0.00
2,C1-S2-C3-Cl4 56°; C11-C12-C13-F14 55°,0.81
3,C1-S2-C3-Cl4 179°; C11-C12-C13-F14 55°,6.30
4,C1-S2-C3-Cl4 -62°; C11-C12-C13-F14 -168°,8.15

## CS[C@]1(Cl)[C@@H](C(F)(F)F)c2ncoc2[C@@H]1Cl

conformer,shape,ΔE (kJ/mol)
1,C1-S2-C3-Cl4 -60°; C3-C5-C6-F7 -46°,0.00
2,C1-S2-C3-Cl4 60°; C3-C5-C6-F7 -73°,4.98
3,C1-S2-C3-Cl4 -38°; C3-C5-C6-F7 48°,7.09
4,C1-S2-C3-Cl4 49°; C3-C5-C6-F7 -166°,7.17
5,C1-S2-C3-Cl4 -180°; C3-C5-C6-F7 49°,7.89